**Calculated reaction enthalpies from bond strengths (isolated molecules, 298.15 K, bond dissociation enthalpies in kJ/mol, ±2 kJ/mol)**

Cc1nncn1CCO + C → CO + CCn1cnnc1C
Broken: O-C in Cc1nncn1CCO 399, C-H in C 438
Formed: O-C in CO 384, C-H in CCn1cnnc1C 429
ΔH = 837 - 813 = 24 kJ/mol

Cc1nnsc1[N+](=O)[O-] + ClCl → Cl + O=[N+]([O-])c1snnc1CCl
Broken: H-C in Cc1nnsc1[N+](=O)[O-] 379, Cl-Cl in ClCl 242
Formed: H-Cl in Cl 431, C-Cl in O=[N+]([O-])c1snnc1CCl 288
ΔH = 621 - 719 = -98 kJ/mol